Conformers (computed, gas phase, atoms numbered as in the SMILES, hydrogens last, machine-learned potential, ±0.4 kJ/mol)

C=CCCC[C@@H](Br)CCl

{"conformer": "1", "shape": "C1-C2-C3-C4 -120°; C2-C3-C4-C5 58°; C3-C4-C5-C6 58°; C4-C5-C6-Br7 61°; C5-C6-C8-Cl9 67°", "energy_above_the_lowest_kj_per_mol": 0.00}
{"conformer": "2", "shape": "C1-C2-C3-C4 -117°; C2-C3-C4-C5 179°; C3-C4-C5-C6 176°; C4-C5-C6-Br7 -69°; C5-C6-C8-Cl9 60°", "energy_above_the_lowest_kj_per_mol": 2.09}
{"conformer": "3", "shape": "C1-C2-C3-C4 11°; C2-C3-C4-C5 70°; C3-C4-C5-C6 173°; C4-C5-C6-Br7 -69°; C5-C6-C8-Cl9 59°", "energy_above_the_lowest_kj_per_mol": 4.01}
{"conformer": "4", "shape": "C1-C2-C3-C4 -9°; C2-C3-C4-C5 -70°; C3-C4-C5-C6 180°; C4-C5-C6-Br7 69°; C5-C6-C8-Cl9 68°", "energy_above_the_lowest_kj_per_mol": 4.72}
{"conformer": "5", "shape": "C1-C2-C3-C4 -123°; C2-C3-C4-C5 57°; C3-C4-C5-C6 54°; C4-C5-C6-Br7 60°; C5-C6-C8-Cl9 -58°", "energy_above_the_lowest_kj_per_mol": 5.44}

COC(=O)[C@@]1(Cc2cnn[nH]2)CN[C@@H](N)C[C@@H]1C(=O)O

{"conformer": "1", "shape": "C1-O2-C3-O4 4°; O2-C3-C5-C6 100°; C3-C5-C6-C7 -53°; C5-C6-C7-C8 99°; N13-C14-N15-H32 -180°; C3 on C5 axial; C6 on C5 equatorial; N15 on C14 equatorial; C18 on C17 axial; hydrogen bond N11-H···O19 2.00 Å", "energy_above_the_lowest_kj_per_mol": 0.00}
{"conformer": "2", "shape": "C1-O2-C3-O4 3°; O2-C3-C5-C6 -69°; C3-C5-C6-C7 -77°; C5-C6-C7-C8 75°; N13-C14-N15-H32 -175°; C3 on C5 axial; C6 on C5 equatorial; N15 on C14 equatorial; C18 on C17 axial", "energy_above_the_lowest_kj_per_mol": 2.85}
{"conformer": "3", "shape": "C1-O2-C3-O4 -3°; O2-C3-C5-C6 -114°; C3-C5-C6-C7 50°; C5-C6-C7-C8 95°; N13-C14-N15-H32 -50°; C3 on C5 axial; C6 on C5 equatorial; N15 on C14 equatorial; C18 on C17 axial", "energy_above_the_lowest_kj_per_mol": 5.56}
{"conformer": "4", "shape": "C1-O2-C3-O4 -6°; O2-C3-C5-C6 -59°; C3-C5-C6-C7 -35°; C5-C6-C7-C8 94°; N13-C14-N15-H32 -58°; C3 on C5 equatorial; C6 on C5 axial; N15 on C14 axial; C18 on C17 equatorial; hydrogen bond N11-H···O19 2.04 Å; hydrogen bond O20-H···O4 1.79 Å", "energy_above_the_lowest_kj_per_mol": 6.26}
{"conformer": "5", "shape": "C1-O2-C3-O4 -1°; O2-C3-C5-C6 -5°; C3-C5-C6-C7 80°; C5-C6-C7-C8 -100°; N13-C14-N15-H32 173°; C3 on C5 equatorial; C6 on C5 axial; N15 on C14 axial; C18 on C17 equatorial", "energy_above_the_lowest_kj_per_mol": 7.19}

COC(=O)[C@@]1(Cc2cnn[nH]2)CN[C@H](N)C[C@H]1C(=O)O

{"conformer": "1", "shape": "C1-O2-C3-O4 -4°; O2-C3-C5-C6 85°; C3-C5-C6-C7 75°; C5-C6-C7-C8 134°; N13-C14-N15-H32 69°; C3 on C5 equatorial; C6 on C5 axial; N15 on C14 equatorial; C18 on C17 axial; hydrogen bond N11-H···O4 2.05 Å", "energy_above_the_lowest_kj_per_mol": 0.00}
{"conformer": "2", "shape": "C1-O2-C3-O4 2°; O2-C3-C5-C6 146°; C3-C5-C6-C7 83°; C5-C6-C7-C8 114°; N13-C14-N15-H32 -179°; C3 on C5 axial; C6 on C5 equatorial; N15 on C14 axial; C18 on C17 equatorial; hydrogen bond N11-H···O4 2.02 Å", "energy_above_the_lowest_kj_per_mol": 1.05}
{"conformer": "3", "shape": "C1-O2-C3-O4 6°; O2-C3-C5-C6 171°; C3-C5-C6-C7 76°; C5-C6-C7-C8 110°; N13-C14-N15-H32 -70°; C3 on C5 axial; C6 on C5 equatorial; N15 on C14 axial; C18 on C17 equatorial; hydrogen bond N11-H···O4 2.05 Å", "energy_above_the_lowest_kj_per_mol": 5.04}
{"conformer": "4", "shape": "C1-O2-C3-O4 -6°; O2-C3-C5-C6 46°; C3-C5-C6-C7 -178°; C5-C6-C7-C8 -93°; N13-C14-N15-H32 -65°; C3 on C5 axial; C6 on C5 equatorial; N15 on C14 axial; C18 on C17 equatorial; hydrogen bond N13-H···O4 2.30 Å", "energy_above_the_lowest_kj_per_mol": 5.98}
{"conformer": "5", "shape": "C1-O2-C3-O4 2°; O2-C3-C5-C6 -162°; C3-C5-C6-C7 66°; C5-C6-C7-C8 102°; N13-C14-N15-H32 50°; C3 on C5 axial; C6 on C5 equatorial; N15 on C14 axial; C18 on C17 equatorial; hydrogen bond N11-H···O4 2.17 Å", "energy_above_the_lowest_kj_per_mol": 9.86}

CC(=O)CCC(=O)/C=C(/O)F

{"conformer": "1", "shape": "C1-C2-C4-C5 151°; C2-C4-C5-C6 -66°; C4-C5-C6-O7 -3°; C5-C6-C8-C9 1°; C8-C9-O10-H20 2°", "energy_above_the_lowest_kj_per_mol": 0.00}
{"conformer": "2", "shape": "C1-C2-C4-C5 147°; C2-C4-C5-C6 -67°; C4-C5-C6-O7 -1°; C5-C6-C8-C9 -1°; C8-C9-O10-H20 179°", "energy_above_the_lowest_kj_per_mol": 0.18}
{"conformer": "3", "shape": "C1-C2-C4-C5 149°; C2-C4-C5-C6 -66°; C4-C5-C6-O7 -2°; C5-C6-C8-C9 -179°; C8-C9-O10-H20 -178°", "energy_above_the_lowest_kj_per_mol": 2.66}
{"conformer": "4", "shape": "C1-C2-C4-C5 180°; C2-C4-C5-C6 180°; C4-C5-C6-O7 0°; C5-C6-C8-C9 -1°; C8-C9-O10-H20 -179°", "energy_above_the_lowest_kj_per_mol": 5.24}